Relaxed molecules, calculated positions (Å). Atoms in the order of the SMILES, hydrogens last

# C=C(O)/C=C/c1ccccc1

Bonds of each atom but hydrogen, with their lengths:
C1: C2 1.342, H12 1.080, H13 1.078
C2: C1 1.342, O3 1.365, C4 1.452
O3: C2 1.365, H14 0.960
C4: C2 1.452, C5 1.343, H15 1.082
C5: C4 1.343, C6 1.463, H16 1.082
C6: C5 1.463, C7 1.398, C11 1.401
C7: C6 1.398, C8 1.390, H17 1.082
C8: C7 1.390, C9 1.389, H18 1.081
C9: C8 1.389, C10 1.394, H19 1.081
C10: C9 1.394, C11 1.386, H20 1.082
C11: C6 1.401, C10 1.386, H21 1.081

Positions:
C1 -3.536 -1.977 -0.115
C2 -2.441 -1.596 0.560
O3 -2.207 -1.933 1.862
C4 -1.392 -0.784 -0.031
C5 -0.290 -0.397 0.632
C6 0.799 0.420 0.096
C7 1.909 0.672 0.907
C8 2.973 1.442 0.452
C9 2.943 1.980 -0.828
C10 1.842 1.738 -1.648
C11 0.783 0.969 -1.193
H12 -4.305 -2.582 0.343
H13 -3.663 -1.678 -1.143
H14 -2.941 -2.466 2.175
H15 -1.557 -0.503 -1.063
H16 -0.181 -0.718 1.660
H17 1.933 0.257 1.906
H18 3.821 1.623 1.097
H19 3.767 2.581 -1.187
H20 1.810 2.156 -2.645
H21 -0.065 0.800 -1.842

# CN(C)CC(=O)OC(=O)CCl

Bonds of each atom but hydrogen, with their lengths:
C1: N2 1.453, H12 1.098, H13 1.089, H14 1.090
N2: C1 1.453, C3 1.454, C4 1.449
C3: N2 1.454, H15 1.088, H16 1.089, H17 1.099
C4: N2 1.449, C5 1.515, H18 1.095, H19 1.089
C5: C4 1.515, O6 1.190, O7 1.384
O6: C5 1.190
O7: C5 1.384, C8 1.378
C8: O7 1.378, O9 1.191, C10 1.504
O9: C8 1.191
C10: C8 1.504, Cl11 1.759, H20 1.087, H21 1.087
Cl11: C10 1.759

Positions:
C1 0.476 1.625 0.798
N2 0.704 0.327 0.187
C3 1.916 -0.299 0.691
C4 0.726 0.432 -1.258
C5 -0.674 0.587 -1.817
O6 -0.976 1.265 -2.747
O7 -1.661 -0.068 -1.101
C8 -1.333 -1.245 -0.463
O9 -0.626 -2.077 -0.939
C10 -2.109 -1.315 0.824
Cl11 -1.795 -2.801 1.712
H12 1.280 2.339 0.575
H13 0.408 1.510 1.879
H14 -0.463 2.045 0.437
H15 2.005 -1.297 0.268
H16 1.848 -0.389 1.774
H17 2.820 0.276 0.447
H18 1.309 1.282 -1.629
H19 1.142 -0.482 -1.679
H20 -1.823 -0.466 1.439
H21 -3.171 -1.249 0.602

# NC(=O)[C@H]1COC(=O)[C@H]1Br

Bonds of each atom but hydrogen, with their lengths:
N1: C2 1.360, H11 1.002, H12 1.005
C2: N1 1.360, O3 1.213, C4 1.517
O3: C2 1.213
C4: C2 1.517, C5 1.524, C9 1.518, H13 1.095
C5: C4 1.524, O6 1.440, H14 1.083, H15 1.088
O6: C5 1.440, C7 1.349
C7: O6 1.349, O8 1.192, C9 1.525
O8: C7 1.192
C9: C4 1.518, C7 1.525, Br10 1.950, H16 1.083
Br10: C9 1.950

Positions:
N1 -1.752 1.280 1.092
C2 -1.189 0.043 1.051
O3 -1.713 -0.943 1.526
C4 0.208 -0.025 0.463
C5 0.666 -1.456 0.209
O6 1.759 -1.327 -0.720
C7 1.694 -0.152 -1.379
O8 2.487 0.196 -2.198
C9 0.480 0.625 -0.881
Br10 -0.956 0.307 -2.162
H11 -1.433 1.999 0.471
H12 -2.714 1.320 1.381
H13 0.887 0.445 1.182
H14 1.038 -1.955 1.095
H15 -0.125 -2.050 -0.243
H16 0.668 1.692 -0.885